Enthalpies of homolysis (computed, gas phase, 298.15 K, ±2 kJ/mol)

**C=CC(CC)NC(=O)c1ccccc1**

bond	radicals formed	enthalpy of homolysis (kJ/mol)
C-C	[CH]=C + CC[CH]NC(=O)c1ccccc1	392
C-C	C=C[CH]NC(=O)c1ccccc1 + [CH2]C	288
C-C	[CH2]C(C=C)NC(=O)c1ccccc1 + [CH3]	379
C-N	C=C[CH]CC + [NH]C(=O)c1ccccc1	338
C-N	C=CC([NH])CC + O=[C]c1ccccc1	404
C-C	C=CC(CC)N[C]=O + [c]1ccccc1	422
C-H	[CH]=CC(CC)NC(=O)c1ccccc1 + [H]	462
C-H	C=[C]C(CC)NC(=O)c1ccccc1 + [H]	455
C-H	C=C[C](CC)NC(=O)c1ccccc1 + [H]	341
C-H	C=CC([CH]C)NC(=O)c1ccccc1 + [H]	417
C-H	[CH2]CC(C=C)NC(=O)c1ccccc1 + [H]	425
N-H	C=CC(CC)[N]C(=O)c1ccccc1 + [H]	443
C-H	C=CC(CC)NC(=O)c1[c]cccc1 + [H]	462
C-H	C=CC(CC)NC(=O)c1c[c]ccc1 + [H]	472
C-H	C=CC(CC)NC(=O)c1cc[c]cc1 + [H]	472

**C=CC(CN)NC(=O)c1ccccc1**

bond	radicals formed	enthalpy of homolysis (kJ/mol)
C-C	[CH]=C + NC[CH]NC(=O)c1ccccc1	390
C-C	C=C[CH]NC(=O)c1ccccc1 + [CH2]N	271
C-N	[CH2]C(C=C)NC(=O)c1ccccc1 + [NH2]	373
C-N	C=C[CH]CN + [NH]C(=O)c1ccccc1	350
C-N	C=CC([NH])CN + O=[C]c1ccccc1	410
C-C	C=CC(CN)N[C]=O + [c]1ccccc1	423
C-H	[CH]=CC(CN)NC(=O)c1ccccc1 + [H]	468
C-H	C=[C]C(CN)NC(=O)c1ccccc1 + [H]	455
C-H	C=C[C](CN)NC(=O)c1ccccc1 + [H]	350
C-H	C=CC([CH]N)NC(=O)c1ccccc1 + [H]	387
N-H	C=CC(C[NH])NC(=O)c1ccccc1 + [H]	424
N-H	C=CC(CN)[N]C(=O)c1ccccc1 + [H]	447
C-H	C=CC(CN)NC(=O)c1[c]cccc1 + [H]	464
C-H	C=CC(CN)NC(=O)c1c[c]ccc1 + [H]	472
C-H	C=CC(CN)NC(=O)c1cc[c]cc1 + [H]	472

**C=CC(F)NC(=O)c1ccccc1**

bond	radicals formed	enthalpy of homolysis (kJ/mol)
C-C	[CH]=C + O=C(N[CH]F)c1ccccc1	421
C-F	C=C[CH]NC(=O)c1ccccc1 + [F]	404
C-N	C=C[CH]F + [NH]C(=O)c1ccccc1	351
C-N	C=CC([NH])F + O=[C]c1ccccc1	402
C-C	C=CC(F)N[C]=O + [c]1ccccc1	425
C-H	[CH]=CC(F)NC(=O)c1ccccc1 + [H]	467
C-H	C=[C]C(F)NC(=O)c1ccccc1 + [H]	463
C-H	C=C[C](F)NC(=O)c1ccccc1 + [H]	369
N-H	C=CC(F)[N]C(=O)c1ccccc1 + [H]	453
C-H	C=CC(F)NC(=O)c1[c]cccc1 + [H]	464
C-H	C=CC(F)NC(=O)c1c[c]ccc1 + [H]	473
C-H	C=CC(F)NC(=O)c1cc[c]cc1 + [H]	473

**C=CC(N)NC(=O)c1ccccc1**

bond	radicals formed	enthalpy of homolysis (kJ/mol)
C-C	[CH]=C + N[CH]NC(=O)c1ccccc1	396
C-N	C=C[CH]NC(=O)c1ccccc1 + [NH2]	292
C-N	C=C[CH]N + [NH]C(=O)c1ccccc1	320
C-N	C=CC([NH])N + O=[C]c1ccccc1	409
C-C	C=CC(N)N[C]=O + [c]1ccccc1	423
C-H	[CH]=CC(N)NC(=O)c1ccccc1 + [H]	462
C-H	C=[C]C(N)NC(=O)c1ccccc1 + [H]	459
C-H	C=C[C](N)NC(=O)c1ccccc1 + [H]	321
N-H	C=CC([NH])NC(=O)c1ccccc1 + [H]	431
N-H	C=CC(N)[N]C(=O)c1ccccc1 + [H]	446
C-H	C=CC(N)NC(=O)c1[c]cccc1 + [H]	464
C-H	C=CC(N)NC(=O)c1c[c]ccc1 + [H]	472
C-H	C=CC(N)NC(=O)c1cc[c]cc1 + [H]	472

**C=CC(NC(=O)c1ccccc1)C(=O)O**

bond	radicals formed	enthalpy of homolysis (kJ/mol)
C-C	[CH]=C + O=C(O)[CH]NC(=O)c1ccccc1	347
C-N	C=C[CH]C(=O)O + [NH]C(=O)c1ccccc1	316
C-N	C=CC([NH])C(=O)O + O=[C]c1ccccc1	410
C-C	C=CC(N[C]=O)C(=O)O + [c]1ccccc1	426
C-C	C=C[CH]NC(=O)c1ccccc1 + O=[C]O	298
C-O	C=CC([C]=O)NC(=O)c1ccccc1 + [OH]	461
C-H	[CH]=CC(NC(=O)c1ccccc1)C(=O)O + [H]	471
C-H	C=[C]C(NC(=O)c1ccccc1)C(=O)O + [H]	462
C-H	C=C[C](NC(=O)c1ccccc1)C(=O)O + [H]	335
N-H	C=CC([N]C(=O)c1ccccc1)C(=O)O + [H]	454
C-H	C=CC(NC(=O)c1[c]cccc1)C(=O)O + [H]	464
C-H	C=CC(NC(=O)c1c[c]ccc1)C(=O)O + [H]	472
C-H	C=CC(NC(=O)c1cc[c]cc1)C(=O)O + [H]	475
O-H	C=CC(NC(=O)c1ccccc1)C([O])=O + [H]	464

**C=CC(NC(=O)c1ccccc1)C(C)C**

bond	radicals formed	enthalpy of homolysis (kJ/mol)
C-C	[CH]=C + CC(C)[CH]NC(=O)c1ccccc1	393
C-N	C=C[CH]C(C)C + [NH]C(=O)c1ccccc1	339
C-N	C=CC([NH])C(C)C + O=[C]c1ccccc1	405
C-C	C=CC(N[C]=O)C(C)C + [c]1ccccc1	423
C-C	C=C[CH]NC(=O)c1ccccc1 + C[CH]C	285
C-C	C=CC([CH]C)NC(=O)c1ccccc1 + [CH3]	374
C-H	[CH]=CC(NC(=O)c1ccccc1)C(C)C + [H]	464
C-H	C=[C]C(NC(=O)c1ccccc1)C(C)C + [H]	454
C-H	C=C[C](NC(=O)c1ccccc1)C(C)C + [H]	343
N-H	C=CC([N]C(=O)c1ccccc1)C(C)C + [H]	446
C-H	C=CC(NC(=O)c1[c]cccc1)C(C)C + [H]	467
C-H	C=CC(NC(=O)c1c[c]ccc1)C(C)C + [H]	472
C-H	C=CC(NC(=O)c1cc[c]cc1)C(C)C + [H]	472
C-H	C=CC(NC(=O)c1ccccc1)[C](C)C + [H]	410
C-H	[CH2]C(C)C(C=C)NC(=O)c1ccccc1 + [H]	427